Calculated proton affinities (isolated molecules, 298.15 K, ±0.6 kcal/mol):

COc1cccc2cc(CN)[nH]c12:

ion formed,atom,proton affinity (kcal/mol)
COc1cccc2cc(C[NH3+])[nH]c12,N,218.9
C[OH+]c1cccc2cc(CN)[nH]c12,O,191.9

COc1cccc2cc(Cc3ccccc3)[nH]c12:

ion formed,atom,proton affinity (kcal/mol)
C[OH+]c1cccc2cc(Cc3ccccc3)[nH]c12,O,191.5

COc1cccc2cc(Cl)[nH]c12:

ion formed,atom,proton affinity (kcal/mol)
C[OH+]c1cccc2cc(Cl)[nH]c12,O,185.1

COc1cccc2cc(N(C)C)[nH]c12:

ion formed,atom,proton affinity (kcal/mol)
COc1cccc2cc([NH+](C)C)[nH]c12,N,220.6
C[OH+]c1cccc2cc(N(C)C)[nH]c12,O,192.3

COc1cccc2cc(N)[nH]c12:

ion formed,atom,proton affinity (kcal/mol)
COc1cccc2cc([NH3+])[nH]c12,N,207.3
C[OH+]c1cccc2cc(N)[nH]c12,O,191.0

COc1cccc2cc(NC(C)=O)[nH]c12:

ion formed,atom,proton affinity (kcal/mol)
COc1cccc2cc(NC(C)=[OH+])[nH]c12,O,212.1
C[OH+]c1cccc2cc(NC(C)=O)[nH]c12,O,193.3